Calculated heats of reaction (gas phase, 298.15 K, ±3 kJ/mol)

| reaction | type | heat of reaction (kJ/mol) | ΔG (kJ/mol) | log10 K |
| --- | --- | --- | --- | --- |
| CN(C)c1ccc(F)nc1 + ClCl → CN(CCl)c1ccc(F)nc1 + Cl | chlorination of a saturated carbon | -138 | -135 | 23.6 |
| CN(C)c1ccc(F)nc1 + O[N+](=O)[O-] → CN(C)c1cnc(F)c([N+](=O)[O-])c1 + O | nitration of the aromatic ring with nitric acid | -97 | -92 | 16.1 |
| CN(C)c1ccc(F)nc1 + ClCl → CN(C)c1cnc(F)cc1Cl + Cl | chlorination of the aromatic ring | -114 | -110 | 19.2 |
| CN(C)c1ccc(F)nc1 + ClCl → CN(C)c1ccc(F)nc1Cl + Cl | chlorination of the aromatic ring | -120 | -115 | 20.1 |
| CN(C)c1ccc(F)nc1 + O[N+](=O)[O-] → CN(C)c1cnc(F)cc1[N+](=O)[O-] + O | nitration of the aromatic ring with nitric acid | -92 | -85 | 15.0 |
| CN(C)c1ccc(S(C)(=O)=O)cn1 + ClCl → CN(C)c1cc(Cl)c(S(C)(=O)=O)cn1 + Cl | chlorination of the aromatic ring | -110 | -107 | 18.7 |
| CN(C)c1ccc(S(C)(=O)=O)cn1 + ClCl → CN(C)c1ncc(S(C)(=O)=O)cc1Cl + Cl | chlorination of the aromatic ring | -97 | -92 | 16.2 |
| CN(C)c1ccc(S(C)(=O)=O)cn1 + ClCl → CN(CCl)c1ccc(S(C)(=O)=O)cn1 + Cl | chlorination of a saturated carbon | -133 | -127 | 22.2 |
| CN(C)c1ccc(S(C)(=O)=O)cn1 + ClCl → CN(C)c1ccc(S(=O)(=O)CCl)cn1 + Cl | chlorination of a saturated carbon | -99 | -97 | 16.9 |
| CN(C)c1ccc(S(C)(=O)=O)cn1 + O[N+](=O)[O-] → CN(C)c1ccc(S(C)(=O)=O)c([N+](=O)[O-])n1 + O | nitration of the aromatic ring with nitric acid | -104 | -98 | 17.2 |
| CN(C)c1ccc(S(C)(=O)=O)cn1 + O[N+](=O)[O-] → CN(C)c1ncc(S(C)(=O)=O)cc1[N+](=O)[O-] + O | nitration of the aromatic ring with nitric acid | -95 | -85 | 14.9 |